Proton affinities (calculated, gas phase, 298.15 K, machine-learned potential, ±0.02 eV):

NC(=O)C1COC(F)C1:

ion formed: atom | proton affinity (eV)
NC(=[OH+])C1COC(F)C1: O | 9.201

NC1CC(Br)CO1:

[NH3+]C1CC(Br)CO1: N | 9.480

NC1CC(C(=O)O)CO1:

[NH3+]C1CC(C(=O)O)CO1: N | 9.838

NC1CC(C=O)CO1:

[NH3+]C1CC(C=O)CO1: N | 9.732

NC1CC(O)CO1:

[NH3+]C1CC(O)CO1: N | 9.728

NC1CC(S)CO1:

[NH3+]C1CC(S)CO1: N | 9.266